Reaction enthalpies from bond strengths (calculated, isolated molecules, 298.15 K, bond dissociation enthalpies in kcal/mol, ±0.5 kcal/mol)

CC(=O)OC(=O)CC1CO1 + O → O=C(O)CC1CO1 + CC(=O)O: ΔH -9.8 kcal/mol
  broken: C-O in CC(=O)OC(=O)CC1CO1 90.5, O-H in O 118.6
  formed: C-O in O=C(O)CC1CO1 109.6, O-H in CC(=O)O 109.3